## Calculated bond strengths (gas phase, 298.15 K, ±2 kJ/mol)

### CSc1csc(-c2ccccc2)n1

bond: radicals formed; bond dissociation enthalpy (kJ/mol)
- C-C: CSc1cs[c]n1 + phenyl radical ([c]1ccccc1); 499.7
- C-H: CSc1[c]sc(-c2ccccc2)n1 + hydrogen atom ([H]); 498.7
- C-H: CSc1csc(-c2cc[c]cc2)n1 + hydrogen atom ([H]); 473.0
- C-H: CSc1csc(-c2c[c]ccc2)n1 + hydrogen atom ([H]); 471.9
- C-H: CSc1csc(-c2[c]cccc2)n1 + hydrogen atom ([H]); 470.6
- C-H: [CH2]Sc1csc(-c2ccccc2)n1 + hydrogen atom ([H]); 396.2
- C-S: C[S] + [c]1csc(-c2ccccc2)n1; 369.6
- C-S: methyl radical ([CH3]) + [S]c1csc(-c2ccccc2)n1; 279.7

### C1CSc2nnsc2C1

- C-H: [CH]1CSc2nnsc2C1 + hydrogen atom ([H]); 414.2
- C-H: [CH]1CCc2snnc2S1 + hydrogen atom ([H]); 387.4
- C-H: [CH]1CCSc2nnsc21 + hydrogen atom ([H]); 351.8

### C=CCCC(C=C)B(O)O

- B-O: C=CCCC([B]O)C=C + hydroxyl radical ([OH]); 630.0
- O-H: C=CCCC(C=C)B([O])O + hydrogen atom ([H]); 472.5
- C-H: [CH]=CC(CCC=C)B(O)O + hydrogen atom ([H]); 468.5
- C-H: [CH]=CCCC(C=C)B(O)O + hydrogen atom ([H]); 466.4
- C-H: C=[C]CCC(C=C)B(O)O + hydrogen atom ([H]); 450.9
- C-H: C=[C]C(CCC=C)B(O)O + hydrogen atom ([H]); 449.0
- C-C: vinyl radical ([CH]=C) + [CH2]CC(C=C)B(O)O; 419.3
- C-H: C=CC[CH]C(C=C)B(O)O + hydrogen atom ([H]); 413.3
- C-C: C=CCC[CH]B(O)O + vinyl radical ([CH]=C); 395.1
- C-B: C=C[CH]CCC=C + O[B]O; 369.1
- C-H: C=C[CH]CC(C=C)B(O)O + hydrogen atom ([H]); 355.5
- C-H: C=CCC[C](C=C)B(O)O + hydrogen atom ([H]); 341.1
- C-C: allyl radical ([CH2]C=C) + [CH2]C(C=C)B(O)O; 311.0
- C-C: [CH2]CC=C + C=C[CH]B(O)O; 296.7

### CC(C)CC#CCC=O

- C-C: [CH2]C(C)C + [C]#CCC=O; 527.5
- C-C: [C]#CCC(C)C + [CH2]C=O; 486.4
- C-H: [CH2]C(C)CC#CCC=O + hydrogen atom ([H]); 426.5
- C-H: C[C](C)CC#CCC=O + hydrogen atom ([H]); 409.7
- C-C: methyl radical ([CH3]) + C[CH]CC#CCC=O; 376.0
- C-H: CC(C)[CH]C#CCC=O + hydrogen atom ([H]); 375.4
- C-H: CC(C)CC#CC[C]=O + hydrogen atom ([H]); 375.0
- C-H: CC(C)CC#C[CH]C=O + hydrogen atom ([H]); 341.2
- C-C: isopropyl radical (C[CH]C) + [CH2]C#CCC=O; 325.1
- C-C: [CH2]C#CCC(C)C + formyl radical ([CH]=O); 296.9